**Computed heats of reaction (gas phase, 298.15 K, machine-learned potential, ±0.7 kcal/mol)**

reaction: type | heat of reaction (kcal/mol)
Nc1cnc(-c2ccccc2)nc1 + chlorine, ClCl -> Nc1cnc(-c2ccccc2Cl)nc1 + hydrogen chloride, Cl: chlorination of the aromatic ring | -24.6
Nc1cnc(-c2ccccc2)nc1 + nitric acid, O[N+](=O)[O-] -> Nc1cnc(-c2cccc([N+](=O)[O-])c2)nc1 + water, O: nitration of the aromatic ring with nitric acid | -31.1
Nc1cnc(-c2ccccc2)nc1 + chlorine, ClCl -> Nc1cnc(-c2ccccc2)nc1Cl + hydrogen chloride, Cl: chlorination of the aromatic ring | -32.7
Nc1cnc(-c2ccccc2)nc1 + nitric acid, O[N+](=O)[O-] -> Nc1cnc(-c2ccc([N+](=O)[O-])cc2)nc1 + water, O: nitration of the aromatic ring with nitric acid | -31.3
CCOc1ccon1 + chlorine, ClCl -> CCOc1cc(Cl)on1 + hydrogen chloride, Cl: chlorination of the aromatic ring | -26.5
CCOc1ccon1 + methane, C -> ethane, CC + COc1ccon1: exchange of groups with methane | 5.9
CCOc1ccon1 + chlorine, ClCl -> CC(Cl)Oc1ccon1 + hydrogen chloride, Cl: chlorination of a saturated carbon | -30.5
CCOc1ccon1 + nitric acid, O[N+](=O)[O-] -> CCOc1cc([N+](=O)[O-])on1 + water, O: nitration of the aromatic ring with nitric acid | -21.4
CS(=O)(=O)COC(=O)NCC(N)=O + water, O -> CS(=O)(=O)CO + NC(=O)CNC(=O)O: hydrolysis of the C(=O)-O bond | 1.4
CS(=O)(=O)COC(=O)NCC(N)=O + chlorine, ClCl -> CS(=O)(=O)COC(=O)NC(Cl)C(N)=O + hydrogen chloride, Cl: chlorination of a saturated carbon | -25.6
CS(=O)(=O)COC(=O)NCC(N)=O + water, O -> CS(=O)(=O)COC(=O)NCC(=O)O + ammonia, N: hydrolysis of the C(=O)-N bond | 3.1
CS(=O)(=O)COC(=O)NCC(N)=O + methane, C -> CCNC(=O)OCS(C)(=O)=O + formamide, NC=O: exchange of groups with methane | 9.9
NC(=O)C1CCCC(CO)N1 + methane, C -> CC1CCCC(CO)N1 + formamide, NC=O: exchange of groups with methane | 8.5
NC(=O)C1CCCC(CO)N1 + chlorine, ClCl -> NC(=O)C1CCC(Cl)C(CO)N1 + hydrogen chloride, Cl: chlorination of a saturated carbon | -31.3
NC(=O)C1CCCC(CO)N1 -> NC(=O)C1CCCC(C=O)N1 + hydrogen, [H][H]: loss of hydrogen from the alcohol | 18.9
NC(=O)C1CCCC(CO)N1 -> C=C1CCCC(C(N)=O)N1 + water, O: loss of water | 5.3
CCCCC(C)C(N)=O + chlorine, ClCl -> CCCCC(CCl)C(N)=O + hydrogen chloride, Cl: chlorination of a saturated carbon | -28.9
CCCCC(C)C(N)=O + methane, C -> ethane, CC + CCCCCC(N)=O: exchange of groups with methane | 4.0
CCCCC(C)C(N)=O + methane, C -> propane, CCC + CCC(C)C(N)=O: exchange of groups with methane | 2.8
CCCCC(C)C(N)=O + chlorine, ClCl -> CC(Cl)CCC(C)C(N)=O + hydrogen chloride, Cl: chlorination of a saturated carbon | -32.5
c1ccc(CCOCCc2ccccc2)cc1 + methane, C -> ethylbenzene, CCc1ccccc1 + COCCc1ccccc1: exchange of groups with methane | 6.9
c1ccc(CCOCCc2ccccc2)cc1 + chlorine, ClCl -> ClC(COCCc1ccccc1)c1ccccc1 + hydrogen chloride, Cl: chlorination of a saturated carbon | -28.8
c1ccc(CCOCCc2ccccc2)cc1 + chlorine, ClCl -> Clc1cccc(CCOCCc2ccccc2)c1 + hydrogen chloride, Cl: chlorination of the aromatic ring | -29.5
c1ccc(CCOCCc2ccccc2)cc1 + nitric acid, O[N+](=O)[O-] -> O=[N+]([O-])c1cccc(CCOCCc2ccccc2)c1 + water, O: nitration of the aromatic ring with nitric acid | -31.9